# Calculated conformers (isolated molecules, atoms numbered as in the SMILES, hydrogens last, ±0.004 eV)

## C=CCOC/C=C\C#CC

{"conformer": "1", "shape": "C1-C2-C3-O4 123°; C2-C3-O4-C5 -75°; C3-O4-C5-C6 -76°; O4-C5-C6-C7 120°", "energy_above_the_lowest_ev": 0.000}
{"conformer": "2", "shape": "C1-C2-C3-O4 0°; C2-C3-O4-C5 180°; C3-O4-C5-C6 -72°; O4-C5-C6-C7 119°", "energy_above_the_lowest_ev": 0.034}
{"conformer": "3", "shape": "C1-C2-C3-O4 -1°; C2-C3-O4-C5 175°; C3-O4-C5-C6 -74°; O4-C5-C6-C7 120°", "energy_above_the_lowest_ev": 0.034}
{"conformer": "4", "shape": "C1-C2-C3-O4 126°; C2-C3-O4-C5 174°; C3-O4-C5-C6 -74°; O4-C5-C6-C7 119°", "energy_above_the_lowest_ev": 0.048}
{"conformer": "5", "shape": "C1-C2-C3-O4 0°; C2-C3-O4-C5 179°; C3-O4-C5-C6 179°; O4-C5-C6-C7 135°", "energy_above_the_lowest_ev": 0.053}

## CC(C)[C@@H](N)[C@@H]1[C@H](N)[C@H](N)NC[C@@H]1F

{"conformer": "1", "shape": "C1-C2-C4-N5 67°; C2-C4-N5-H23 77°; C2-C4-C6-C7 -170°; C6-C7-N8-H27 177°; C7-C9-N10-H30 -69°; C4 on C6 equatorial; N8 on C7 axial; N10 on C9 equatorial; F14 on C13 axial", "energy_above_the_lowest_ev": 0.000}
{"conformer": "2", "shape": "C1-C2-C4-N5 59°; C2-C4-N5-H23 -56°; C2-C4-C6-C7 -179°; C6-C7-N8-H27 72°; C7-C9-N10-H30 -175°; C4 on C6 equatorial; N8 on C7 axial; N10 on C9 equatorial; F14 on C13 axial", "energy_above_the_lowest_ev": 0.034}
{"conformer": "3", "shape": "C1-C2-C4-N5 59°; C2-C4-N5-H23 -168°; C2-C4-C6-C7 -56°; C6-C7-N8-H27 172°; C7-C9-N10-H30 -56°; C4 on C6 equatorial; N8 on C7 axial; N10 on C9 equatorial; F14 on C13 axial; hydrogen bond N5-H···N8 2.23 Å", "energy_above_the_lowest_ev": 0.060}
{"conformer": "4", "shape": "C1-C2-C4-N5 81°; C2-C4-N5-H23 75°; C2-C4-C6-C7 -61°; C6-C7-N8-H27 -165°; C7-C9-N10-H30 -177°; C4 on C6 equatorial; N8 on C7 axial; N10 on C9 equatorial; F14 on C13 axial", "energy_above_the_lowest_ev": 0.063}

## CC(C)[C@@H](N)[C@H]1[C@@H](N)[C@H](N)NC[C@H]1F

{"conformer": "1", "shape": "C1-C2-C4-N5 -177°; C2-C4-N5-H23 175°; C2-C4-C6-C7 167°; C6-C7-N8-H27 -176°; C7-C9-N10-H30 55°; C4 on C6 equatorial; N8 on C7 axial; N10 on C9 axial; F14 on C13 axial; hydrogen bond N5-H···N8 2.17 Å", "energy_above_the_lowest_ev": 0.000}
{"conformer": "2", "shape": "C1-C2-C4-N5 61°; C2-C4-N5-H23 -52°; C2-C4-C6-C7 55°; C6-C7-N8-H27 63°; C7-C9-N10-H30 -43°; C4 on C6 equatorial; N8 on C7 axial; N10 on C9 axial; F14 on C13 axial", "energy_above_the_lowest_ev": 0.001}
{"conformer": "3", "shape": "C1-C2-C4-N5 84°; C2-C4-N5-H23 -53°; C2-C4-C6-C7 170°; C6-C7-N8-H27 -45°; C7-C9-N10-H30 57°; C4 on C6 equatorial; N8 on C7 axial; N10 on C9 axial; F14 on C13 axial; hydrogen bond N8-H···N5 2.16 Å", "energy_above_the_lowest_ev": 0.050}
{"conformer": "4", "shape": "C1-C2-C4-N5 -76°; C2-C4-N5-H23 -60°; C2-C4-C6-C7 53°; C6-C7-N8-H27 -49°; C7-C9-N10-H30 58°; C4 on C6 equatorial; N8 on C7 axial; N10 on C9 axial; F14 on C13 axial", "energy_above_the_lowest_ev": 0.077}
{"conformer": "5", "shape": "C1-C2-C4-N5 -59°; C2-C4-N5-H23 -54°; C2-C4-C6-C7 103°; C6-C7-N8-H27 70°; C7-C9-N10-H30 -50°; C4 on C6 equatorial; N8 on C7 axial; N10 on C9 axial; F14 on C13 axial", "energy_above_the_lowest_ev": 0.077}